# Calculated reaction enthalpies from bond strengths (isolated molecules, 298.15 K, bond dissociation enthalpies in kJ/mol, from a machine-learned potential, ±2 kJ/mol)

C=C(C)c1cc(C(F)F)no1 + O -> C=C(C)c1cc(O)no1 + FCF; broken C-C in C=C(C)c1cc(C(F)F)no1 457.7, O-H in O 496.4; formed C-O in C=C(C)c1cc(O)no1 491.0, C-H in FCF 425.1; ΔH 954.1 - 916.1 = 38.0 kJ/mol